**Effects of one substituent, computed (isolated molecules, 298.15 K, machine-learned potential, ±0.02 eV)**

Bond dissociation enthalpy:

substituent	molecule	product	bond dissociation enthalpy (eV)
dimethylamino	CC(=O)NCNCN(C)C	CC(=O)NC[N]CN(C)C + [H]	4.305
fluoro	CC(=O)NCNCF	CC(=O)NC[N]CF + [H]	4.449
methyl	CCNCNC(C)=O	CC[N]CNC(C)=O + [H]	4.110
tert-butyl	CC(=O)NCNCC(C)(C)C	CC(=O)NC[N]CC(C)(C)C + [H]	4.142
acetamido	CC(=O)NCNCNC(C)=O	CC(=O)NC[N]CNC(C)=O + [H]	4.407
methoxycarbonyl	COC(=O)CNCNC(C)=O	COC(=O)C[N]CNC(C)=O + [H]	4.300
methylthio	CSCNCNC(C)=O	CSC[N]CNC(C)=O + [H]	4.240
bromo	CC(=O)NCNCBr	CC(=O)NC[N]CBr + [H]	4.471
carboxy	CC(=O)NCNCC(=O)O	CC(=O)NC[N]CC(=O)O + [H]	4.302
chloro	CC(=O)NCNCCl	CC(=O)NC[N]CCl + [H]	4.472
cyclopropyl	CC(=O)NCNCC1CC1	CC(=O)NC[N]CC1CC1 + [H]	4.150
benzyl	CC(=O)NCNCCc1ccccc1	CC(=O)NC[N]CCc1ccccc1 + [H]	4.120
isopropyl	CC(=O)NCNCC(C)C	CC(=O)NC[N]CC(C)C + [H]	4.127
H	CNCNC(C)=O	C[N]CNC(C)=O + [H]	4.117
cyano	CC(=O)NCNCC#N	CC(=O)NC[N]CC#N + [H]	4.335
aminomethyl	CC(=O)NCNCCN	CC(=O)NC[N]CCN + [H]	4.162
methylsulfonyl	CC(=O)NCNCS(C)(=O)=O	CC(=O)NC[N]CS(C)(=O)=O + [H]	4.247
mercapto	CC(=O)NCNCS	CC(=O)NC[N]CS + [H]	4.269
phenyl	CC(=O)NCNCc1ccccc1	CC(=O)NC[N]Cc1ccccc1 + [H]	4.264
carbamoyl	CC(=O)NCNCC(N)=O	CC(=O)NC[N]CC(N)=O + [H]	4.127
hydroxymethyl	CC(=O)NCNCCO	CC(=O)NC[N]CCO + [H]	4.163
acetyl	CC(=O)CNCNC(C)=O	CC(=O)C[N]CNC(C)=O + [H]	4.336
formyl	CC(=O)NCNCC=O	CC(=O)NC[N]CC=O + [H]	4.315
acetoxy	CC(=O)NCNCOC(C)=O	CC(=O)NC[N]COC(C)=O + [H]	4.354
ethyl	CCCNCNC(C)=O	CCC[N]CNC(C)=O + [H]	4.096
methoxy	COCNCNC(C)=O	COC[N]CNC(C)=O + [H]	4.316
amino	CC(=O)NCNCN	CC(=O)NC[N]CN + [H]	4.224
trifluoromethyl	CC(=O)NCNCC(F)(F)F	CC(=O)NC[N]CC(F)(F)F + [H]	4.262
nitro	CC(=O)NCNC[N+](=O)[O-]	CC(=O)NC[N]C[N+](=O)[O-] + [H]	4.552
hydroxy	CC(=O)NCNCO	CC(=O)NC[N]CO + [H]	4.382

substituent	molecule	product	bond dissociation enthalpy (eV)
fluoro	Fc1c[nH]c2cc(Br)ccc12	FC1=C[N]c2cc(Br)ccc21 + [H]	3.826
chloro	Clc1c[nH]c2cc(Br)ccc12	ClC1=C[N]c2cc(Br)ccc21 + [H]	3.854
cyclopropyl	Brc1ccc2c(C3CC3)c[nH]c2c1	Brc1ccc2c(c1)[N]C=C2C1CC1 + [H]	3.825
methyl	Cc1c[nH]c2cc(Br)ccc12	CC1=C[N]c2cc(Br)ccc21 + [H]	3.906
H	Brc1ccc2cc[nH]c2c1	Brc1ccc2c(c1)[N]C=C2 + [H]	4.011
acetamido	CC(=O)Nc1c[nH]c2cc(Br)ccc12	CC(=O)NC1=C[N]c2cc(Br)ccc21 + [H]	3.740
ethynyl	C#Cc1c[nH]c2cc(Br)ccc12	C#CC1=C[N]c2cc(Br)ccc21 + [H]	3.850
cyano	N#Cc1c[nH]c2cc(Br)ccc12	N#CC1=C[N]c2cc(Br)ccc21 + [H]	4.033
tert-butyl	CC(C)(C)c1c[nH]c2cc(Br)ccc12	CC(C)(C)C1=C[N]c2cc(Br)ccc21 + [H]	3.925
acetyl	CC(=O)c1c[nH]c2cc(Br)ccc12	CC(=O)C1=C[N]c2cc(Br)ccc21 + [H]	4.062
hydroxy	Oc1c[nH]c2cc(Br)ccc12	OC1=C[N]c2cc(Br)ccc21 + [H]	3.641
nitro	O=[N+]([O-])c1c[nH]c2cc(Br)ccc12	O=[N+]([O-])C1=C[N]c2cc(Br)ccc21 + [H]	4.122
methoxy	COc1c[nH]c2cc(Br)ccc12	COC1=C[N]c2cc(Br)ccc21 + [H]	3.656
hydroxymethyl	OCc1c[nH]c2cc(Br)ccc12	OCC1=C[N]c2cc(Br)ccc21 + [H]	3.985
formyl	O=Cc1c[nH]c2cc(Br)ccc12	O=CC1=C[N]c2cc(Br)ccc21 + [H]	4.098
bromo	Brc1ccc2c(Br)c[nH]c2c1	BrC1=C[N]c2cc(Br)ccc21 + [H]	3.871
methoxycarbonyl	COC(=O)c1c[nH]c2cc(Br)ccc12	COC(=O)C1=C[N]c2cc(Br)ccc21 + [H]	4.080
amino	Nc1c[nH]c2cc(Br)ccc12	NC1=C[N]c2cc(Br)ccc21 + [H]	3.483
methylthio	CSc1c[nH]c2cc(Br)ccc12	CSC1=C[N]c2cc(Br)ccc21 + [H]	3.706
vinyl	C=Cc1c[nH]c2cc(Br)ccc12	C=CC1=C[N]c2cc(Br)ccc21 + [H]	3.735
methylsulfonyl	CS(=O)(=O)c1c[nH]c2cc(Br)ccc12	CS(=O)(=O)C1=C[N]c2cc(Br)ccc21 + [H]	4.171
carbamoyl	NC(=O)c1c[nH]c2cc(Br)ccc12	NC(=O)C1=C[N]c2cc(Br)ccc21 + [H]	4.025
ethyl	CCc1c[nH]c2cc(Br)ccc12	CCC1=C[N]c2cc(Br)ccc21 + [H]	3.911
phenyl	Brc1ccc2c(-c3ccccc3)c[nH]c2c1	Brc1ccc2c(c1)[N]C=C2c1ccccc1 + [H]	3.808
carboxy	O=C(O)c1c[nH]c2cc(Br)ccc12	O=C(O)C1=C[N]c2cc(Br)ccc21 + [H]	4.111
mercapto	Sc1c[nH]c2cc(Br)ccc12	SC1=C[N]c2cc(Br)ccc21 + [H]	3.770
isopropyl	CC(C)c1c[nH]c2cc(Br)ccc12	CC(C)C1=C[N]c2cc(Br)ccc21 + [H]	3.922
aminomethyl	NCc1c[nH]c2cc(Br)ccc12	NCC1=C[N]c2cc(Br)ccc21 + [H]	3.935
acetoxy	CC(=O)Oc1c[nH]c2cc(Br)ccc12	CC(=O)OC1=C[N]c2cc(Br)ccc21 + [H]	3.851
benzyl	Brc1ccc2c(Cc3ccccc3)c[nH]c2c1	Brc1ccc2c(c1)[N]C=C2Cc1ccccc1 + [H]	3.922
trifluoromethyl	FC(F)(F)c1c[nH]c2cc(Br)ccc12	FC(F)(F)C1=C[N]c2cc(Br)ccc21 + [H]	4.142
dimethylamino	CN(C)c1c[nH]c2cc(Br)ccc12	CN(C)C1=C[N]c2cc(Br)ccc21 + [H]	3.481

Deprotonation enthalpy:

substituent	molecule	product	deprotonation enthalpy (eV)
2-furyl	O=C(COC(F)(F)F)c1ccco1	O=C([CH-]OC(F)(F)F)c1ccco1	15.100
cyano	N#CC(=O)COC(F)(F)F	N#CC(=O)[CH-]OC(F)(F)F	14.266
acetoxy	CC(=O)OC(=O)COC(F)(F)F	CC(=O)OC(=O)[CH-]OC(F)(F)F	14.835
phenyl	O=C(COC(F)(F)F)c1ccccc1	O=C([CH-]OC(F)(F)F)c1ccccc1	15.112
dimethylamino	CN(C)C(=O)COC(F)(F)F	CN(C)C(=O)[CH-]OC(F)(F)F	15.741
phenoxy	O=C(COC(F)(F)F)Oc1ccccc1	O=C([CH-]OC(F)(F)F)Oc1ccccc1	15.124
amino	NC(=O)COC(F)(F)F	NC(=O)[CH-]OC(F)(F)F	15.768
H	O=CCOC(F)(F)F	O=C[CH-]OC(F)(F)F	15.216
tert-butyl	CC(C)(C)C(=O)COC(F)(F)F	CC(C)(C)C(=O)[CH-]OC(F)(F)F	15.226
bromo	O=C(Br)COC(F)(F)F	O=C(Br)[CH-]OC(F)(F)F	14.508
acetyl	CC(=O)C(=O)COC(F)(F)F	CC(=O)C(=O)[CH-]OC(F)(F)F	14.798